Geometry and vibrations (calculated, gas phase, Å, at the energy minimum)

COC(=O)[C@]1(C#Cc2ccn[nH]2)CC[C@@H](S[C@H](O)[Si](C)(C)C)N1, C15H23N3O3SSi

46
C15H23N3O3SSi
C 1.3784 -2.0082 0.3919
C -3.0270 1.0574 -0.2018
H -0.1725 0.1704 -0.3317
C 1.6664 0.5798 -0.7266
H -0.2168 -2.1401 -1.0504
H 1.7486 3.7779 -0.7754
H -1.4189 1.6582 -1.4401
C 2.4409 1.0580 -3.6483
H 1.7551 0.9553 0.2955
H 1.3938 0.9220 -3.9206
H -5.1689 3.1851 -1.4226
H 1.1829 -1.0802 2.2405
O 0.0015 -1.8403 3.9310
H -5.1104 1.2148 0.4935
H 2.8948 1.7351 -4.3736
H 0.6862 3.3292 -2.1103
H -0.2907 -3.8457 1.4935
H 4.8973 2.5896 -2.0039
C 0.2571 -2.7767 -0.3033
H 2.0618 -2.7115 0.8757
C -2.3465 0.0478 0.5240
S 2.4466 -1.0531 -0.7521
N 0.6811 -1.1709 1.3663
H -1.7040 -3.3330 0.5513
C -4.3206 1.5452 -0.1553
H 2.2202 4.1329 -2.4367
O 0.2867 0.5576 -1.0889
O -2.1263 -2.2942 3.3712
H 0.6260 -3.6715 -0.7983
H -3.4490 -2.8081 4.8024
N -2.3864 1.7696 -1.1656
C -0.8720 -1.9403 3.1084
C -4.3482 2.5515 -1.1346
C -2.4015 -2.5364 4.7596
Si 2.5806 1.7438 -1.9234
C 1.7285 3.3977 -1.7977
C -0.6611 -1.7170 1.6157
H 2.9361 0.0901 -3.7287
H 4.4327 2.2101 -0.3461
C -1.6581 -0.7773 1.0793
H -1.7754 -3.3430 5.1303
C -0.6955 -3.0617 0.8499
H 4.8682 0.9114 -1.4560
H -2.2108 -1.6366 5.3376
C 4.3599 1.8728 -1.3811
N -3.1708 2.6827 -1.7444

Vibrational wavenumbers, cm⁻¹: 12, 24, 36, 43, 47, 48, 64, 77, 92, 107, 117, 133, 140, 149, 150, 154, 157, 166, 180, 194, 208, 209, 227, 250, 263, 268, 310, 326, 346, 392, 396, 420, 448, 477, 505, 516, 564, 587, 611, 616, 636, 658, 670, 682, 700, 703, 712, 746, 759, 763, 776, 785, 795, 808, 818, 842, 866, 869, 884, 892, 902, 937, 957, 959, 989, 1005, 1014, 1052, 1059, 1075, 1089, 1116, 1136, 1143, 1156, 1185, 1211, 1227, 1234, 1263, 1272, 1289, 1290, 1292, 1297, 1317, 1321, 1329, 1332, 1353, 1363, 1393, 1454, 1455, 1459, 1459, 1466, 1467, 1470, 1475, 1477, 1481, 1490, 1498, 1503, 1507, 1606, 1794, 2293, 3020, 3028, 3029, 3030, 3040, 3049, 3070, 3073, 3109, 3110, 3113, 3117, 3118, 3120, 3134, 3140, 3156, 3189, 3258, 3281, 3540, 3545, 3712
Zero-point energy: 10.060 eV
Entropy at 298.15 K (vibrations below 60 cm^-1 counted as 60): 738.7 J/(mol K)
Rotational constants (GHz): 0.248, 0.164, 0.112

COC(=O)[C@]1(C#Cc2ccnnc2)C[C@@H](NN)C[C@H]1SCO, C14H18N4O3S

40
C14H18N4O3S
C 0.3335 -0.0487 -0.4221
H 1.1898 0.2075 3.8839
H 1.6748 -1.2618 4.4115
H 0.0622 -2.4744 0.6364
H -0.6810 -1.6996 3.1903
H 0.0466 1.0020 2.2425
H 1.6449 -0.8371 1.6850
C 4.8233 1.8353 -0.7071
H -2.5679 1.4782 -1.6407
C -0.7898 0.3011 2.3127
H 5.5868 2.2253 -0.0490
H -2.7188 -1.1771 -3.5290
C -2.0229 -1.9412 -3.1944
N 5.1440 1.8337 -1.9983
C -1.6339 0.3976 1.0378
C 1.4149 0.3890 -0.7361
C 3.6093 1.3776 -0.2035
C -0.2444 -1.1521 2.3546
H 2.4225 0.5565 -3.2383
S -1.8008 2.1199 0.5486
C 2.6908 0.8949 -1.1194
C -0.6825 -1.7821 1.0232
H -3.2058 3.0283 -1.0777
H 3.3985 1.3977 0.8560
H -2.6299 -0.0060 1.2234
C -3.0246 1.9940 -0.7934
O -3.0545 -1.1290 -0.9340
N 1.2043 -1.2654 2.4898
C -1.8521 -1.0480 -1.0508
H -4.1299 0.4601 -0.4893
H -1.6272 -2.3117 1.1477
H -1.3385 -2.2151 -3.9874
C 3.0864 0.9188 -2.4658
C -0.9337 -0.5834 0.0666
N 1.7375 -0.6132 3.6387
H -2.5784 -2.8055 -2.8421
N 4.2613 1.3683 -2.8848
O -1.1946 -1.4242 -2.1393
O -4.2410 1.4165 -0.4319
H -1.3792 0.5733 3.1855

Vibrational wavenumbers, cm⁻¹: 1, 20, 25, 29, 40, 69, 96, 110, 116, 120, 139, 148, 156, 172, 192, 216, 237, 267, 284, 298, 317, 339, 351, 374, 388, 401, 422, 468, 491, 516, 523, 544, 549, 566, 633, 675, 707, 713, 752, 760, 780, 798, 822, 868, 876, 894, 914, 934, 946, 950, 962, 982, 996, 1003, 1046, 1058, 1067, 1071, 1084, 1088, 1101, 1115, 1160, 1163, 1171, 1185, 1217, 1221, 1225, 1239, 1268, 1286, 1308, 1311, 1317, 1318, 1328, 1338, 1344, 1375, 1380, 1383, 1440, 1480, 1481, 1487, 1489, 1492, 1498, 1505, 1529, 1576, 1625, 1681, 1761, 2300, 3033, 3033, 3058, 3070, 3071, 3076, 3116, 3118, 3132, 3157, 3192, 3193, 3197, 3208, 3436, 3514, 3563, 3755
Zero-point energy: 8.703 eV
Entropy at 298.15 K (vibrations below 60 cm^-1 counted as 60): 651.7 J/(mol K)
Rotational constants (GHz): 0.319, 0.173, 0.149

COC(=O)[C@]1(C#N)CN[C@@](F)(Br)C1, C7H8BrFN2O2

21
C7H8BrFN2O2
H -1.4186 -0.5086 -1.6350
C -0.5295 0.0415 0.3186
H 0.2513 -0.7583 2.1949
C 1.6836 2.8271 -0.6499
F 0.2332 -2.9421 -1.5076
O 1.4942 1.0033 1.2528
C -1.7512 0.8246 0.5147
H 1.5013 3.4369 -1.5260
O 0.6318 1.8482 -0.6425
H -1.3943 -1.3179 1.7718
H 0.3501 -0.4896 -1.6154
C 0.6620 1.0060 0.3889
N -2.7153 1.4392 0.6873
H 0.1984 -3.0518 1.1002
Br -2.2819 -2.9873 -0.5505
C -0.4031 -1.0676 1.3863
H 2.6498 2.3350 -0.7123
H 1.6387 3.4254 0.2554
C -0.4454 -2.1818 -0.6214
C -0.5411 -0.7222 -1.0369
N 0.1860 -2.1597 0.6266

Vibrational wavenumbers, cm⁻¹: 13, 42, 83, 92, 141, 147, 151, 186, 253, 289, 302, 336, 363, 393, 417, 476, 491, 570, 589, 624, 700, 781, 788, 830, 895, 923, 980, 1020, 1082, 1110, 1119, 1141, 1186, 1189, 1220, 1248, 1257, 1287, 1320, 1332, 1382, 1466, 1480, 1492, 1498, 1507, 1518, 1811, 2293, 3041, 3072, 3100, 3150, 3159, 3178, 3192, 3572
Zero-point energy: 4.171 eV
Entropy at 298.15 K (vibrations below 60 cm^-1 counted as 60): 481.3 J/(mol K)
Rotational constants (GHz): 1.140, 0.356, 0.320